**Reaction energies, calculated (gas phase, 298.15 K, ±0.04 eV)**

reaction	type	heat of reaction (eV)	Gibbs energy of reaction (eV)	log10 K
CN(C)c1c[nH]cc1O + ClCl ⇌ CN(CCl)c1c[nH]cc1O + Cl	chlorination of a saturated carbon	-1.484	-1.457	24.6
CN(C)c1cc(C#N)nnn1 + O[N+](=O)[O-] ⇌ CN(C)c1nnnc(C#N)c1[N+](=O)[O-] + O	nitration of the aromatic ring with nitric acid	-0.707	-0.605	10.2
CN(C)c1cc(C(F)F)cc(C(F)(F)F)c1C#N + O[N+](=O)[O-] ⇌ CN(C)c1cc(C(F)F)c([N+](=O)[O-])c(C(F)(F)F)c1C#N + O	nitration of the aromatic ring with nitric acid	-0.716	-0.638	10.8
CN(C)c1cc(C(N)=O)cc(N)c1F + O[N+](=O)[O-] ⇌ CN(C)c1c(F)c(N)cc(C(N)=O)c1[N+](=O)[O-] + O	nitration of the aromatic ring with nitric acid	-0.993	-0.942	15.9
CN(C)c1cc(C=O)ncn1 + [H][H] ⇌ CN(C)c1cc(CO)ncn1	hydrogenation of the C=O bond	-0.800	-0.424	7.2
CN(C)c1cc(CCCc2ccccc2)c2c(c1)CNCC2 + ClCl ⇌ CN(C)c1cc(CCCc2ccccc2Cl)c2c(c1)CNCC2 + Cl	chlorination of the aromatic ring	-1.295	-1.256	21.2